## Calculated tautomers (gas phase, 298.15 K, ±0.3 kcal/mol)

tautomer A: tautomer B, ΔH (A to B) (kcal/mol), ΔG (A to B) (kcal/mol)
CC(CCl)C(=O)O: CC(CCl)=C(O)O, 22.7, 22.6
CC(CN)C(=O)O: CC(CN)=C(O)O, 20.7, 20.2
CC(CP(C)C)C(=O)O: CC(CP(C)C)=C(O)O, 21.5, 21.5
CC(Cl)C(=O)O: CC(Cl)=C(O)O, 20.9, 20.5